Bond strengths of C=Cc1cccc(C(=O)NCC(C)C)c1, calculated (isolated molecules, 298.15 K, machine-learned potential, ±0.03 eV):

bond	radicals formed	bond dissociation enthalpy (eV)
C-C	vinyl radical, [CH]=C + CC(C)CNC(=O)c1c[c]ccc1	5.029
C-C	C=Cc1c[c]ccc1 + CC(C)CN[C]=O	4.385
C-N	C=Cc1cccc([C]=O)c1 + CC(C)C[NH]	4.182
C-N	C=Cc1cccc(C([NH])=O)c1 + [CH2]C(C)C	4.133
C-C	[CH2]NC(=O)c1cccc(C=C)c1 + isopropyl radical, C[CH]C	3.550
C-C	C=Cc1cccc(C(=O)NC[CH]C)c1 + methyl radical, [CH3]	3.872
C-H	[CH]=Cc1cccc(C(=O)NCC(C)C)c1 + hydrogen atom, [H]	4.856
C-H	C=[C]c1cccc(C(=O)NCC(C)C)c1 + hydrogen atom, [H]	4.485
C-H	C=Cc1[c]ccc(C(=O)NCC(C)C)c1 + hydrogen atom, [H]	4.870
C-H	C=Cc1c[c]cc(C(=O)NCC(C)C)c1 + hydrogen atom, [H]	4.887
C-H	C=Cc1cc[c]c(C(=O)NCC(C)C)c1 + hydrogen atom, [H]	4.811
N-H	C=Cc1cccc(C(=O)[N]CC(C)C)c1 + hydrogen atom, [H]	4.602
C-H	C=Cc1cccc(C(=O)N[CH]C(C)C)c1 + hydrogen atom, [H]	4.053
C-H	C=Cc1cccc(C(=O)NC[C](C)C)c1 + hydrogen atom, [H]	4.224
C-H	[CH2]C(C)CNC(=O)c1cccc(C=C)c1 + hydrogen atom, [H]	4.413
C-H	C=Cc1[c]c(C(=O)NCC(C)C)ccc1 + hydrogen atom, [H]	4.777